Bond dissociation enthalpy by substituent (calculated, gas phase, 298.15 K, ±0.5 kcal/mol):

substituent: molecule, product, bond dissociation enthalpy (kcal/mol)
cyanomethyl: N#CCCC(CO)c1ccc(N)cc1, N#CCCC([CH]O)c1ccc(N)cc1 + [H], 94.5
chloromethyl: Nc1ccc(C(CO)CCCl)cc1, Nc1ccc(C([CH]O)CCCl)cc1 + [H], 94.5
H: CC(CO)c1ccc(N)cc1, CC([CH]O)c1ccc(N)cc1 + [H], 94.8
ethyl: CCCC(CO)c1ccc(N)cc1, CCCC([CH]O)c1ccc(N)cc1 + [H], 95.2
allyl: C=CCCC(CO)c1ccc(N)cc1, C=CCCC([CH]O)c1ccc(N)cc1 + [H], 95.9
isopropyl: CC(C)CC(CO)c1ccc(N)cc1, CC(C)CC([CH]O)c1ccc(N)cc1 + [H], 96.3